## Calculated vibrations (isolated molecules, harmonic)

### CN(C)[C@H](N[C@H]1CCS[C@H]1OCc1cscn1)[C@@H]1CCCNCN1, C16H29N5OS2

Vibrational wavenumbers, cm⁻¹: 5, 24, 34, 38, 58, 67, 78, 87, 91, 105, 129, 141, 150, 167, 193, 201, 208, 245, 260, 266, 280, 294, 319, 326, 354, 367, 390, 410, 413, 432, 461, 500, 501, 508, 528, 571, 586, 616, 633, 672, 704, 707, 711, 741, 745, 755, 772, 785, 815, 837, 839, 852, 876, 891, 897, 906, 916, 932, 938, 954, 969, 996, 1015, 1015, 1047, 1052, 1072, 1076, 1082, 1084, 1098, 1108, 1122, 1133, 1144, 1157, 1165, 1172, 1185, 1197, 1211, 1232, 1235, 1248, 1252, 1254, 1265, 1283, 1286, 1303, 1309, 1323, 1340, 1343, 1354, 1362, 1368, 1374, 1378, 1386, 1391, 1392, 1396, 1403, 1421, 1434, 1439, 1453, 1470, 1485, 1487, 1489, 1493, 1497, 1499, 1500, 1504, 1506, 1510, 1513, 1519, 1523, 1541, 1554, 2894, 2938, 2957, 2964, 2989, 3016, 3030, 3039, 3049, 3052, 3058, 3062, 3065, 3066, 3072, 3082, 3086, 3090, 3109, 3111, 3112, 3116, 3131, 3147, 3228, 3254, 3511, 3532, 3545
Zero-point energy: 288.8 kcal/mol
Entropy at 298.15 K (vibrations below 60 cm^-1 counted as 60): 693.1 J/(mol K)
Rotational constants (GHz): 0.222, 0.173, 0.129

### CN(C)[C@H](N[C@H]1CCS[C@@H]1OCc1cscn1)[C@H]1CCCNCN1, C16H29N5OS2

Vibrational wavenumbers, cm⁻¹: 19, 26, 29, 38, 48, 62, 65, 83, 93, 114, 123, 143, 185, 192, 212, 215, 225, 228, 250, 259, 291, 311, 320, 325, 336, 354, 373, 394, 419, 446, 463, 479, 493, 501, 528, 537, 574, 592, 622, 645, 665, 702, 731, 743, 767, 774, 804, 820, 828, 845, 846, 859, 863, 892, 894, 902, 929, 933, 945, 971, 977, 999, 1022, 1028, 1047, 1060, 1075, 1081, 1086, 1102, 1115, 1118, 1122, 1128, 1155, 1159, 1165, 1171, 1184, 1186, 1201, 1205, 1216, 1243, 1260, 1262, 1264, 1276, 1285, 1290, 1298, 1317, 1328, 1331, 1339, 1348, 1362, 1365, 1383, 1387, 1392, 1399, 1405, 1413, 1415, 1425, 1439, 1457, 1470, 1472, 1480, 1484, 1487, 1492, 1494, 1497, 1500, 1503, 1515, 1521, 1524, 1532, 1551, 1557, 2955, 2968, 2977, 2988, 2994, 2997, 3010, 3024, 3027, 3041, 3042, 3053, 3055, 3058, 3062, 3066, 3072, 3076, 3094, 3095, 3096, 3104, 3110, 3130, 3211, 3253, 3475, 3539, 3542
Zero-point energy: 288.5 kcal/mol
Entropy at 298.15 K (vibrations below 60 cm^-1 counted as 60): 692.0 J/(mol K)
Rotational constants (GHz): 0.256, 0.170, 0.121